## Electron affinities of radicals (computed, isolated molecules, 298.15 K, from a machine-learned potential, ±2 kJ/mol)

| radical | anion | electron affinity (kJ/mol) |
| --- | --- | --- |
| [CH2]C(=O)c1cscc1[N+](=O)[O-] | [CH2-]C(=O)c1cscc1[N+](=O)[O-] | 228 |